Bond dissociation enthalpies (calculated, gas phase, 298.15 K, some bonds left out, from a machine-learned potential, ±0.02 eV)

COc1ccc(C(O)C=CC(=O)C(=O)O)cc1:

{"bond": "C-H", "radicals_formed": "COc1c[c]c(C(O)C=CC(=O)C(=O)O)cc1 + [H]", "bond_dissociation_enthalpy_ev": 4.916}
{"bond": "C-H", "radicals_formed": "COc1[c]cc(C(O)C=CC(=O)C(=O)O)cc1 + [H]", "bond_dissociation_enthalpy_ev": 4.883}
{"bond": "C-H", "radicals_formed": "COc1ccc(C(O)C=[C]C(=O)C(=O)O)cc1 + [H]", "bond_dissociation_enthalpy_ev": 4.760}
{"bond": "C-H", "radicals_formed": "COc1ccc(C(O)[C]=CC(=O)C(=O)O)cc1 + [H]", "bond_dissociation_enthalpy_ev": 4.756}
{"bond": "C-O", "radicals_formed": "COc1ccc(C(O)C=CC(=O)[C]=O)cc1 + [OH]", "bond_dissociation_enthalpy_ev": 4.646}
{"bond": "O-H", "radicals_formed": "COc1ccc(C([O])C=CC(=O)C(=O)O)cc1 + [H]", "bond_dissociation_enthalpy_ev": 4.631}
{"bond": "C-O", "radicals_formed": "C[O] + O=C(O)C(=O)C=CC(O)c1cc[c]cc1", "bond_dissociation_enthalpy_ev": 4.437}
{"bond": "C-C", "radicals_formed": "[CH]=CC(O)c1ccc(OC)cc1 + O=[C]C(=O)O", "bond_dissociation_enthalpy_ev": 4.402}
{"bond": "C-H", "radicals_formed": "[CH2]Oc1ccc(C(O)C=CC(=O)C(=O)O)cc1 + [H]", "bond_dissociation_enthalpy_ev": 4.235}
{"bond": "C-C", "radicals_formed": "COc1ccc([CH]O)cc1 + [CH]=CC(=O)C(=O)O", "bond_dissociation_enthalpy_ev": 3.811}
{"bond": "C-C", "radicals_formed": "COc1ccc(C(O)C=C[C]=O)cc1 + O=[C]O", "bond_dissociation_enthalpy_ev": 3.505}
{"bond": "C-C", "radicals_formed": "COc1cc[c]cc1 + O=C(O)C(=O)C=C[CH]O", "bond_dissociation_enthalpy_ev": 3.087}
{"bond": "C-O", "radicals_formed": "COc1ccc([CH]C=CC(=O)C(=O)O)cc1 + [OH]", "bond_dissociation_enthalpy_ev": 3.073}
{"bond": "C-O", "radicals_formed": "[CH3] + [O]c1ccc(C(O)C=CC(=O)C(=O)O)cc1", "bond_dissociation_enthalpy_ev": 2.858}
{"bond": "C-H", "radicals_formed": "COc1ccc([C](O)C=CC(=O)C(=O)O)cc1 + [H]", "bond_dissociation_enthalpy_ev": 2.738}

CS(=O)C=CC(O)CC#N:

{"bond": "C-C", "radicals_formed": "[CH2]C(O)C=CS(C)=O + [C]#N", "bond_dissociation_enthalpy_ev": 5.304}
{"bond": "C-H", "radicals_formed": "CS(=O)[C]=CC(O)CC#N + [H]", "bond_dissociation_enthalpy_ev": 4.818}
{"bond": "O-H", "radicals_formed": "CS(=O)C=CC([O])CC#N + [H]", "bond_dissociation_enthalpy_ev": 4.752}
{"bond": "C-H", "radicals_formed": "CS(=O)C=[C]C(O)CC#N + [H]", "bond_dissociation_enthalpy_ev": 4.554}
{"bond": "C-H", "radicals_formed": "[CH2]S(=O)C=CC(O)CC#N + [H]", "bond_dissociation_enthalpy_ev": 4.460}
{"bond": "C-C", "radicals_formed": "[CH]=CS(C)=O + N#CC[CH]O", "bond_dissociation_enthalpy_ev": 4.317}
{"bond": "C-H", "radicals_formed": "CS(=O)C=CC(O)[CH]C#N + [H]", "bond_dissociation_enthalpy_ev": 4.168}
{"bond": "C-O", "radicals_formed": "CS(=O)C=C[CH]CC#N + [OH]", "bond_dissociation_enthalpy_ev": 3.633}
{"bond": "C-H", "radicals_formed": "CS(=O)C=C[C](O)CC#N + [H]", "bond_dissociation_enthalpy_ev": 3.535}
{"bond": "C-S", "radicals_formed": "C[S]=O + [CH]=CC(O)CC#N", "bond_dissociation_enthalpy_ev": 2.890}
{"bond": "C-C", "radicals_formed": "CS(=O)C=C[CH]O + [CH2]C#N", "bond_dissociation_enthalpy_ev": 2.830}
{"bond": "C-S", "radicals_formed": "[CH3] + N#CCC(O)C=C[S]=O", "bond_dissociation_enthalpy_ev": 2.261}

CC(=O)OC(S)NC(=O)c1ccccc1:

{"bond": "C-H", "radicals_formed": "CC(=O)OC(S)NC(=O)c1cc[c]cc1 + [H]", "bond_dissociation_enthalpy_ev": 4.897}
{"bond": "C-H", "radicals_formed": "CC(=O)OC(S)NC(=O)c1c[c]ccc1 + [H]", "bond_dissociation_enthalpy_ev": 4.897}
{"bond": "C-H", "radicals_formed": "CC(=O)OC(S)NC(=O)c1[c]cccc1 + [H]", "bond_dissociation_enthalpy_ev": 4.819}
{"bond": "N-H", "radicals_formed": "CC(=O)OC(S)[N]C(=O)c1ccccc1 + [H]", "bond_dissociation_enthalpy_ev": 4.629}
{"bond": "C-C", "radicals_formed": "CC(=O)OC(S)N[C]=O + [c]1ccccc1", "bond_dissociation_enthalpy_ev": 4.446}
{"bond": "C-H", "radicals_formed": "[CH2]C(=O)OC(S)NC(=O)c1ccccc1 + [H]", "bond_dissociation_enthalpy_ev": 4.302}
{"bond": "C-H", "radicals_formed": "CC(=O)O[C](S)NC(=O)c1ccccc1 + [H]", "bond_dissociation_enthalpy_ev": 4.199}
{"bond": "C-C", "radicals_formed": "[CH3] + O=[C]OC(S)NC(=O)c1ccccc1", "bond_dissociation_enthalpy_ev": 4.132}
{"bond": "C-O", "radicals_formed": "C[C]=O + [O]C(S)NC(=O)c1ccccc1", "bond_dissociation_enthalpy_ev": 4.128}
{"bond": "C-N", "radicals_formed": "CC(=O)OC([NH])S + O=[C]c1ccccc1", "bond_dissociation_enthalpy_ev": 4.103}
{"bond": "C-N", "radicals_formed": "CC(=O)O[CH]S + [NH]C(=O)c1ccccc1", "bond_dissociation_enthalpy_ev": 4.013}
{"bond": "S-H", "radicals_formed": "CC(=O)OC([S])NC(=O)c1ccccc1 + [H]", "bond_dissociation_enthalpy_ev": 3.802}
{"bond": "C-O", "radicals_formed": "CC([O])=O + O=C(N[CH]S)c1ccccc1", "bond_dissociation_enthalpy_ev": 3.524}
{"bond": "C-S", "radicals_formed": "CC(=O)O[CH]NC(=O)c1ccccc1 + [SH]", "bond_dissociation_enthalpy_ev": 3.039}

Cc1ccc(O)nc1:

{"bond": "C-O", "radicals_formed": "Cc1cc[c]nc1 + [OH]", "bond_dissociation_enthalpy_ev": 4.974}
{"bond": "C-H", "radicals_formed": "Cc1c[c]c(O)nc1 + [H]", "bond_dissociation_enthalpy_ev": 4.965}
{"bond": "C-H", "radicals_formed": "Cc1[c]cc(O)nc1 + [H]", "bond_dissociation_enthalpy_ev": 4.866}
{"bond": "C-H", "radicals_formed": "Cc1[c]nc(O)cc1 + [H]", "bond_dissociation_enthalpy_ev": 4.701}
{"bond": "C-C", "radicals_formed": "[CH3] + Oc1cc[c]cn1", "bond_dissociation_enthalpy_ev": 4.555}
{"bond": "O-H", "radicals_formed": "Cc1ccc([O])nc1 + [H]", "bond_dissociation_enthalpy_ev": 4.126}
{"bond": "C-H", "radicals_formed": "[CH2]c1ccc(O)nc1 + [H]", "bond_dissociation_enthalpy_ev": 3.894}

Sc1nccnn1:

{"bond": "C-H", "radicals_formed": "Sc1nc[c]nn1 + [H]", "bond_dissociation_enthalpy_ev": 4.770}
{"bond": "C-H", "radicals_formed": "Sc1n[c]cnn1 + [H]", "bond_dissociation_enthalpy_ev": 4.574}
{"bond": "S-H", "radicals_formed": "[S]c1nccnn1 + [H]", "bond_dissociation_enthalpy_ev": 3.926}
{"bond": "C-S", "radicals_formed": "[SH] + [c]1nccnn1", "bond_dissociation_enthalpy_ev": 3.818}

COc1ccc(CCCN)cc1:

{"bond": "C-H", "radicals_formed": "COc1[c]cc(CCCN)cc1 + [H]", "bond_dissociation_enthalpy_ev": 4.874}
{"bond": "C-H", "radicals_formed": "COc1c[c]c(CCCN)cc1 + [H]", "bond_dissociation_enthalpy_ev": 4.842}
{"bond": "C-C", "radicals_formed": "COc1cc[c]cc1 + [CH2]CCN", "bond_dissociation_enthalpy_ev": 4.482}
{"bond": "C-O", "radicals_formed": "C[O] + NCCCc1cc[c]cc1", "bond_dissociation_enthalpy_ev": 4.376}
{"bond": "C-H", "radicals_formed": "COc1ccc(C[CH]CN)cc1 + [H]", "bond_dissociation_enthalpy_ev": 4.291}
{"bond": "N-H", "radicals_formed": "COc1ccc(CCC[NH])cc1 + [H]", "bond_dissociation_enthalpy_ev": 4.280}
{"bond": "C-H", "radicals_formed": "[CH2]Oc1ccc(CCCN)cc1 + [H]", "bond_dissociation_enthalpy_ev": 4.194}
{"bond": "C-H", "radicals_formed": "COc1ccc(CC[CH]N)cc1 + [H]", "bond_dissociation_enthalpy_ev": 3.985}
{"bond": "C-H", "radicals_formed": "COc1ccc([CH]CCN)cc1 + [H]", "bond_dissociation_enthalpy_ev": 3.788}
{"bond": "C-N", "radicals_formed": "[CH2]CCc1ccc(OC)cc1 + [NH2]", "bond_dissociation_enthalpy_ev": 3.708}
{"bond": "C-C", "radicals_formed": "[CH2]Cc1ccc(OC)cc1 + [CH2]N", "bond_dissociation_enthalpy_ev": 3.575}
{"bond": "C-C", "radicals_formed": "[CH2]c1ccc(OC)cc1 + [CH2]CN", "bond_dissociation_enthalpy_ev": 3.336}
{"bond": "C-O", "radicals_formed": "[CH3] + NCCCc1ccc([O])cc1", "bond_dissociation_enthalpy_ev": 2.710}

C#CCCc1cccc(O)c1:

{"bond": "C-H", "radicals_formed": "[C]#CCCc1cccc(O)c1 + [H]", "bond_dissociation_enthalpy_ev": 5.779}
{"bond": "C-C", "radicals_formed": "[C]#C + [CH2]Cc1cccc(O)c1", "bond_dissociation_enthalpy_ev": 5.440}
{"bond": "C-H", "radicals_formed": "C#CCCc1[c]ccc(O)c1 + [H]", "bond_dissociation_enthalpy_ev": 4.931}
{"bond": "C-H", "radicals_formed": "C#CCCc1cc[c]c(O)c1 + [H]", "bond_dissociation_enthalpy_ev": 4.924}
{"bond": "C-H", "radicals_formed": "C#CCCc1[c]c(O)ccc1 + [H]", "bond_dissociation_enthalpy_ev": 4.914}
{"bond": "C-H", "radicals_formed": "C#CCCc1c[c]cc(O)c1 + [H]", "bond_dissociation_enthalpy_ev": 4.885}
{"bond": "C-O", "radicals_formed": "C#CCCc1c[c]ccc1 + [OH]", "bond_dissociation_enthalpy_ev": 4.833}
{"bond": "C-C", "radicals_formed": "C#CC[CH2] + Oc1c[c]ccc1", "bond_dissociation_enthalpy_ev": 4.497}
{"bond": "C-H", "radicals_formed": "C#C[CH]Cc1cccc(O)c1 + [H]", "bond_dissociation_enthalpy_ev": 3.879}
{"bond": "C-H", "radicals_formed": "C#CC[CH]c1cccc(O)c1 + [H]", "bond_dissociation_enthalpy_ev": 3.859}
{"bond": "O-H", "radicals_formed": "C#CCCc1cccc([O])c1 + [H]", "bond_dissociation_enthalpy_ev": 3.795}
{"bond": "C-C", "radicals_formed": "C#C[CH2] + [CH2]c1cccc(O)c1", "bond_dissociation_enthalpy_ev": 2.889}

C=Cc1nc(O)c[nH]1:

{"bond": "C-C", "radicals_formed": "[CH]=C + Oc1c[nH][c]n1", "bond_dissociation_enthalpy_ev": 5.356}
{"bond": "C-O", "radicals_formed": "C=Cc1n[c]c[nH]1 + [OH]", "bond_dissociation_enthalpy_ev": 5.089}
{"bond": "C-H", "radicals_formed": "C=Cc1nc(O)[c][nH]1 + [H]", "bond_dissociation_enthalpy_ev": 5.009}
{"bond": "C-H", "radicals_formed": "[CH]=Cc1nc(O)c[nH]1 + [H]", "bond_dissociation_enthalpy_ev": 4.810}
{"bond": "C-H", "radicals_formed": "C=[C]c1nc(O)c[nH]1 + [H]", "bond_dissociation_enthalpy_ev": 4.566}
{"bond": "O-H", "radicals_formed": "C=Cc1nc([O])c[nH]1 + [H]", "bond_dissociation_enthalpy_ev": 3.573}
{"bond": "N-H", "radicals_formed": "C=CC1=NC(O)=C[N]1 + [H]", "bond_dissociation_enthalpy_ev": 3.528}